Enthalpies of isomers, calculated (gas phase, 298.15 K, ±1 kJ/mol):

C7H14O:

isomer	relative enthalpy (kJ/mol)
CC/C=C(\O)CCC	0
CC/C=C(/O)CCC	3

C16H31NOSi:

isomer	relative enthalpy (kJ/mol)
CC(=O)[C@H]1CC[C@H](C)C[C@@H]2CCNC[C@]21[Si](C)(C)C	0
CC(=O)[C@H]1CC[C@H](C)C[C@@H]2CCNC[C@@]21[Si](C)(C)C	4
CC(=O)[C@H]1CC[C@H](C)C[C@H]2CCNC[C@]21[Si](C)(C)C	15
CC(=O)[C@H]1CC[C@@H](C)C[C@H]2CCNC[C@]21[Si](C)(C)C	19